Computed conformers (gas phase, atoms numbered as in the SMILES, hydrogens last, ±0.1 kcal/mol)

CC#CC(=O)/C=C\C(O)O

{"conformer": "1", "shape": "C3-C4-C6-C7 164°; C6-C7-C8-O9 -169°; C7-C8-O9-H17 -171°; C7-C8-O10-H18 -76°; hydrogen bond O10-H···O5 2.03 Å", "relative_energy_kcal_per_mol": 0.00}
{"conformer": "2", "shape": "C3-C4-C6-C7 164°; C6-C7-C8-O9 -169°; C7-C8-O9-H17 -170°; C7-C8-O10-H18 -76°; hydrogen bond O10-H···O5 2.01 Å", "relative_energy_kcal_per_mol": 0.01}
{"conformer": "3", "shape": "C3-C4-C6-C7 180°; C6-C7-C8-O9 65°; C7-C8-O9-H17 -66°; C7-C8-O10-H18 66°; hydrogen bond O9-H···O5 2.06 Å; hydrogen bond O10-H···O5 2.06 Å", "relative_energy_kcal_per_mol": 0.71}
{"conformer": "4", "shape": "C3-C4-C6-C7 157°; C6-C7-C8-O9 59°; C7-C8-O9-H17 -56°; C7-C8-O10-H18 177°; hydrogen bond O9-H···O5 1.80 Å", "relative_energy_kcal_per_mol": 0.72}
{"conformer": "5", "shape": "C3-C4-C6-C7 -160°; C6-C7-C8-O9 68°; C7-C8-O9-H17 -177°; C7-C8-O10-H18 56°; hydrogen bond O10-H···O5 1.79 Å", "relative_energy_kcal_per_mol": 0.73}

CC#CC(=O)/C=C\[C@H](O)OC(C)=O

{"conformer": "1", "shape": "C3-C4-C6-C7 10°; C6-C7-C8-O9 -169°; C7-C8-O9-H20 169°; C7-C8-O10-C11 -167°; C8-O10-C11-C12 174°", "relative_energy_kcal_per_mol": 0.00}
{"conformer": "2", "shape": "C3-C4-C6-C7 174°; C6-C7-C8-O9 -162°; C7-C8-O9-H20 172°; C7-C8-O10-C11 -172°; C8-O10-C11-C12 173°; hydrogen bond O9-H···O13 2.19 Å", "relative_energy_kcal_per_mol": 0.18}
{"conformer": "3", "shape": "C3-C4-C6-C7 174°; C6-C7-C8-O9 -161°; C7-C8-O9-H20 172°; C7-C8-O10-C11 -173°; C8-O10-C11-C12 173°; hydrogen bond O9-H···O13 2.18 Å", "relative_energy_kcal_per_mol": 0.18}
{"conformer": "4", "shape": "C3-C4-C6-C7 178°; C6-C7-C8-O9 -165°; C7-C8-O9-H20 172°; C7-C8-O10-C11 -171°; C8-O10-C11-C12 172°; hydrogen bond O9-H···O13 2.20 Å", "relative_energy_kcal_per_mol": 0.19}

CC#CC(=O)/C=C/[C@H](O)P(C)C

{"conformer": "1", "shape": "C3-C4-C6-C7 -1°; C6-C7-C8-O9 11°; C7-C8-O9-H19 57°; C7-C8-P10-C11 177°", "relative_energy_kcal_per_mol": 0.00}
{"conformer": "2", "shape": "C3-C4-C6-C7 0°; C6-C7-C8-O9 11°; C7-C8-O9-H19 -171°; C7-C8-P10-C11 -58°", "relative_energy_kcal_per_mol": 0.57}
{"conformer": "3", "shape": "C3-C4-C6-C7 -176°; C6-C7-C8-O9 13°; C7-C8-O9-H19 57°; C7-C8-P10-C11 75°", "relative_energy_kcal_per_mol": 1.30}
{"conformer": "4", "shape": "C3-C4-C6-C7 178°; C6-C7-C8-O9 11°; C7-C8-O9-H19 -170°; C7-C8-P10-C11 43°", "relative_energy_kcal_per_mol": 1.32}
{"conformer": "5", "shape": "C3-C4-C6-C7 2°; C6-C7-C8-O9 -139°; C7-C8-O9-H19 57°; C7-C8-P10-C11 43°", "relative_energy_kcal_per_mol": 1.75}

CC#CC(=O)/C=C/[C@H](O)[N+](=O)[O-]

{"conformer": "1", "shape": "C3-C4-C6-C7 1°; C6-C7-C8-O9 -6°; C7-C8-O9-H19 -80°; C7-C8-N10-O11 -75°", "relative_energy_kcal_per_mol": 0.00}
{"conformer": "2", "shape": "C3-C4-C6-C7 2°; C6-C7-C8-O9 -127°; C7-C8-O9-H19 -74°; C7-C8-N10-O11 -87°", "relative_energy_kcal_per_mol": 1.14}
{"conformer": "3", "shape": "C3-C4-C6-C7 179°; C6-C7-C8-O9 -7°; C7-C8-O9-H19 -81°; C7-C8-N10-O11 101°", "relative_energy_kcal_per_mol": 1.17}
{"conformer": "4", "shape": "C3-C4-C6-C7 0°; C6-C7-C8-O9 123°; C7-C8-O9-H19 -67°; C7-C8-N10-O11 91°", "relative_energy_kcal_per_mol": 1.49}
{"conformer": "5", "shape": "C3-C4-C6-C7 -180°; C6-C7-C8-O9 -129°; C7-C8-O9-H19 -72°; C7-C8-N10-O11 -86°", "relative_energy_kcal_per_mol": 2.16}

CC#CC(=O)/C=C/[C@H](O)c1ccc(F)cc1

{"conformer": "1", "shape": "C3-C4-C6-C7 -1°; C6-C7-C8-O9 3°; C7-C8-O9-H23 -173°; C7-C8-C10-C11 -115°", "relative_energy_kcal_per_mol": 0.00}
{"conformer": "2", "shape": "C3-C4-C6-C7 0°; C6-C7-C8-O9 4°; C7-C8-O9-H23 -171°; C7-C8-C10-C11 -116°", "relative_energy_kcal_per_mol": 0.00}
{"conformer": "3", "shape": "C3-C4-C6-C7 1°; C6-C7-C8-O9 -122°; C7-C8-O9-H23 57°; C7-C8-C10-C11 105°", "relative_energy_kcal_per_mol": 0.38}
{"conformer": "4", "shape": "C3-C4-C6-C7 -1°; C6-C7-C8-O9 138°; C7-C8-O9-H23 180°; C7-C8-C10-C11 73°", "relative_energy_kcal_per_mol": 0.74}
{"conformer": "5", "shape": "C3-C4-C6-C7 -2°; C6-C7-C8-O9 -130°; C7-C8-O9-H23 -175°; C7-C8-C10-C11 -101°", "relative_energy_kcal_per_mol": 0.79}

CC#CC(=O)/C=C\[C@H](O)c1ccc(F)cc1

{"conformer": "1", "shape": "C3-C4-C6-C7 -162°; C6-C7-C8-O9 -72°; C7-C8-O9-H23 71°; C7-C8-C10-C11 111°; hydrogen bond O9-H···O5 1.97 Å", "relative_energy_kcal_per_mol": 0.00}
{"conformer": "2", "shape": "C3-C4-C6-C7 -159°; C6-C7-C8-O9 -76°; C7-C8-O9-H23 71°; C7-C8-C10-C11 -75°; hydrogen bond O9-H···O5 2.02 Å", "relative_energy_kcal_per_mol": 0.04}
{"conformer": "3", "shape": "C3-C4-C6-C7 167°; C6-C7-C8-O9 -145°; C7-C8-O9-H23 -176°; C7-C8-C10-C11 75°", "relative_energy_kcal_per_mol": 0.59}
{"conformer": "4", "shape": "C3-C4-C6-C7 169°; C6-C7-C8-O9 -145°; C7-C8-O9-H23 -177°; C7-C8-C10-C11 -103°", "relative_energy_kcal_per_mol": 0.59}
{"conformer": "5", "shape": "C3-C4-C6-C7 169°; C6-C7-C8-O9 -146°; C7-C8-O9-H23 -176°; C7-C8-C10-C11 73°", "relative_energy_kcal_per_mol": 0.61}